**Geometry, computed (gas phase, Å, at the energy minimum)**

35
C16H18O
H 0.42 2.85 1.51
H 0.14 2.70 3.94
H 0.20 -0.04 -4.24
C 1.13 -0.03 -0.87
C -0.10 0.82 1.12
H 1.77 -1.61 -2.08
H -0.58 1.17 7.09
H -2.41 -0.39 -2.45
C -0.04 1.82 3.33
H -1.08 2.34 5.84
H 0.64 1.88 6.01
H 2.11 0.08 -0.41
C -1.43 -0.28 -2.01
C 0.70 -2.08 -4.63
H 0.37 -3.11 -4.54
C 0.06 0.91 -0.39
C -0.19 -1.04 -4.03
H -0.68 -2.23 -2.33
C -0.36 -1.20 -2.50
C -0.39 1.52 6.08
H -0.95 -1.43 3.54
O -0.61 0.41 5.23
C -0.65 -0.50 3.08
H 0.38 1.94 -0.60
C 0.12 1.91 1.94
C -0.43 0.62 3.90
H -1.18 -1.11 -4.49
C 1.86 -1.83 -5.23
C -1.24 0.67 -1.08
H 2.23 -0.81 -5.33
H -2.07 1.30 -0.78
H -0.67 -1.26 1.08
H 2.47 -2.62 -5.64
C -0.49 -0.39 1.71
C 0.94 -0.97 -1.79

Structure: C=CC[C@@H]1C=C[C@@H](c2ccc(OC)cc2)C=C1

42
C11H21N5O4S
N -2.61 2.16 1.88
O 1.15 -2.93 -1.88
C 2.19 -3.28 -2.77
H 0.60 3.71 0.64
O -3.16 -1.55 -0.09
H -1.46 1.22 -0.47
H -0.52 -0.85 -1.32
H 0.81 2.56 2.51
H 1.54 -2.25 -4.57
H 3.29 -2.10 -4.25
H 2.44 0.70 1.98
H -3.19 -0.08 -1.35
C 1.88 1.28 1.24
H 1.93 -4.23 -3.23
C 0.59 1.94 1.63
H 3.13 -3.38 -2.23
H -2.13 2.88 1.35
C -0.44 0.91 2.15
C -1.65 1.59 2.80
H 2.23 -1.69 -0.64
H 0.08 0.34 2.92
O 3.48 0.66 -0.14
H -3.64 0.39 1.49
S 1.98 -0.65 -2.83
H -3.78 1.62 0.24
H 0.28 2.46 -0.30
H -1.53 -0.86 1.74
C 1.43 -1.66 -1.37
N 2.28 1.36 0.04
H -1.30 2.38 3.47
C 2.30 -2.15 -3.80
N 0.29 -1.08 -0.76
C 0.20 -0.96 0.59
C -3.08 1.16 0.94
H -2.17 0.86 3.42
H 3.58 0.65 -1.10
C -1.96 0.47 0.15
H -2.71 -2.35 -0.38
C -0.96 -0.14 1.14
N -2.46 -0.52 -0.81
N 0.06 2.85 0.61
O 1.03 -1.43 1.36

Structure: N[C@H](/C=N/O)[C@H]1CNC[C@H](NO)[C@H]1C(=O)N[C@H]1OCCS1

42
C11H21N5O4S
H 0.43 5.45 -1.71
C -3.10 1.06 3.91
C 2.80 -1.66 -0.96
N 2.89 -0.45 -1.78
C 0.33 -1.14 -0.67
H 1.45 -1.95 -3.05
H 2.25 0.82 -0.18
N -0.97 -0.60 1.29
S -1.70 1.51 2.85
N 0.11 3.66 -1.29
C -0.36 1.33 -1.00
H 1.24 -4.48 -2.87
H -0.31 -0.46 3.21
N 1.06 -2.64 -2.42
C -1.22 -0.27 2.64
H -0.17 2.46 -2.94
H -1.64 -0.30 0.59
H 1.26 -3.05 -0.40
H -3.69 -0.93 4.59
H 0.43 0.01 -2.47
H 3.85 -0.14 -1.84
O 1.21 -1.16 1.59
H -0.64 -1.51 -1.00
H 3.48 -2.41 -1.36
H -0.19 1.62 0.04
H 2.24 1.53 -1.81
O 0.27 4.67 -2.25
C 0.59 0.20 -1.40
H -3.12 1.71 4.79
C -0.12 2.54 -1.85
H -2.06 -0.42 5.09
O 1.89 -3.80 -2.68
H 3.05 -1.47 0.09
C 0.26 -0.97 0.84
C 2.05 0.61 -1.25
H -2.38 1.64 -0.89
O -2.30 -1.02 3.13
H -1.96 0.58 -2.06
C 1.38 -2.19 -1.06
N -1.76 0.87 -1.11
C -2.80 -0.39 4.29
H -4.03 1.14 3.36

Structure: N[C@H](/C=N/O)[C@H]1CNC[C@H](NO)[C@H]1C(=O)N[C@@H]1OCCS1